Bond lengths and angles, calculated (gas phase, atoms numbered as in the SMILES, hydrogens last):

**C#C/C=C/C=N\[S@](C)=O**

| bond | length (Å) |
| --- | --- |
| C1#C2 | 1.208 |
| C2-C3 | 1.420 |
| C3=C4 | 1.347 |
| C4-C5 | 1.457 |
| C5=N6 | 1.283 |
| N6-S7 | 1.683 |
| S7-C8 | 1.793 |
| S7=O9 | 1.474 |

| angle | value (degrees) |
| --- | --- |
| C1-C2-C3 | 178.6 |
| C2-C3-C4 | 123.6 |
| C3-C4-C5 | 118.3 |
| C4-C5-N6 | 130.4 |
| C5-N6-S7 | 123.8 |
| N6-S7-C8 | 93.1 |
| N6-S7-O9 | 114.9 |
| C8-S7-O9 | 105.6 |

**C#C/C=C\C=N/[S@](C)=O**

| bond | length (Å) |
| --- | --- |
| C1#C2 | 1.208 |
| C2-C3 | 1.424 |
| C3=C4 | 1.349 |
| C4-C5 | 1.458 |
| C5=N6 | 1.284 |
| N6-S7 | 1.682 |
| S7-C8 | 1.793 |
| S7=O9 | 1.474 |

| angle | value (degrees) |
| --- | --- |
| C1-C2-C3 | 178.1 |
| C2-C3-C4 | 124.9 |
| C3-C4-C5 | 120.9 |
| C4-C5-N6 | 129.6 |
| C5-N6-S7 | 124.2 |
| N6-S7-C8 | 93.2 |
| N6-S7-O9 | 115.3 |
| C8-S7-O9 | 105.5 |

**C#C/C=C\C=N\[S@](C)=O**

| bond | length (Å) |
| --- | --- |
| C1#C2 | 1.207 |
| C2-C3 | 1.423 |
| C3=C4 | 1.347 |
| C4-C5 | 1.451 |
| C5=N6 | 1.283 |
| N6-S7 | 1.704 |
| S7-C8 | 1.793 |
| S7=O9 | 1.473 |

| angle | value (degrees) |
| --- | --- |
| C1-C2-C3 | 178.8 |
| C2-C3-C4 | 124.1 |
| C3-C4-C5 | 122.9 |
| C4-C5-N6 | 119.9 |
| C5-N6-S7 | 114.5 |
| N6-S7-C8 | 93.4 |
| N6-S7-O9 | 111.2 |
| C8-S7-O9 | 106.5 |

**FC(F)C[C@H](F)Br**

| bond | length (Å) |
| --- | --- |
| F1-C2 | 1.355 |
| C2-F3 | 1.362 |
| C2-C4 | 1.509 |
| C4-C5 | 1.506 |
| C5-F6 | 1.367 |
| C5-Br7 | 1.935 |

| angle | value (degrees) |
| --- | --- |
| F1-C2-F3 | 107.3 |
| F1-C2-C4 | 109.2 |
| F3-C2-C4 | 109.5 |
| C2-C4-C5 | 111.1 |
| C4-C5-F6 | 109.5 |
| C4-C5-Br7 | 110.6 |
| F6-C5-Br7 | 108.6 |

**O=N[C@H](CCO)c1ccc(Cl)cc1**

| bond | length (Å) |
| --- | --- |
| O1=N2 | 1.205 |
| N2-C3 | 1.499 |
| C3-C4 | 1.531 |
| C4-C5 | 1.512 |
| C5-O6 | 1.422 |
| C3-C7 | 1.502 |
| C7:C8 | 1.393 |
| C8:C9 | 1.390 |
| C9:C10 | 1.387 |
| C10-Cl11 | 1.731 |
| C10:C12 | 1.389 |
| C12:C13 | 1.389 |
| C13:C7 | 1.396 |

| angle | value (degrees) |
| --- | --- |
| O1-N2-C3 | 113.2 |
| N2-C3-C4 | 105.6 |
| N2-C3-C7 | 108.2 |
| C4-C3-C7 | 113.1 |
| C3-C4-C5 | 112.1 |
| C4-C5-O6 | 107.7 |
| C3-C7-C8 | 119.9 |
| C3-C7-C13 | 121.0 |
| C8-C7-C13 | 119.0 |
| C7-C8-C9 | 120.9 |
| C8-C9-C10 | 119.1 |
| C9-C10-Cl11 | 119.4 |
| C9-C10-C12 | 121.1 |
| Cl11-C10-C12 | 119.4 |